Enthalpies of homolysis, calculated (isolated molecules, 298.15 K, some bonds left out, from a machine-learned potential, ±0.5 kcal/mol)

CC(C)OC(=O)CC1CO1:

{"bond": "C-C", "radicals_formed": "methyl radical ([CH3]) + C[CH]OC(=O)CC1CO1", "enthalpy_of_homolysis_kcal_per_mol": 89.8}
{"bond": "C-O", "radicals_formed": "isopropyl radical (C[CH]C) + [O]C(=O)CC1CO1", "enthalpy_of_homolysis_kcal_per_mol": 91.7}
{"bond": "C-O", "radicals_formed": "CC(C)[O] + O=[C]CC1CO1", "enthalpy_of_homolysis_kcal_per_mol": 101.8}
{"bond": "C-C", "radicals_formed": "CC(C)O[C]=O + [CH2]C1CO1", "enthalpy_of_homolysis_kcal_per_mol": 89.9}
{"bond": "C-C", "radicals_formed": "[CH2]C(=O)OC(C)C + [CH]1CO1", "enthalpy_of_homolysis_kcal_per_mol": 91.9}
{"bond": "C-H", "radicals_formed": "[CH2]C(C)OC(=O)CC1CO1 + hydrogen atom ([H])", "enthalpy_of_homolysis_kcal_per_mol": 103.0}
{"bond": "C-H", "radicals_formed": "C[C](C)OC(=O)CC1CO1 + hydrogen atom ([H])", "enthalpy_of_homolysis_kcal_per_mol": 99.4}
{"bond": "C-H", "radicals_formed": "CC(C)OC(=O)[CH]C1CO1 + hydrogen atom ([H])", "enthalpy_of_homolysis_kcal_per_mol": 92.7}
{"bond": "C-H", "radicals_formed": "CC(C)OC(=O)C[C]1CO1 + hydrogen atom ([H])", "enthalpy_of_homolysis_kcal_per_mol": 102.8}
{"bond": "C-H", "radicals_formed": "CC(C)OC(=O)CC1[CH]O1 + hydrogen atom ([H])", "enthalpy_of_homolysis_kcal_per_mol": 103.6}

Cc1cc2ccc(-c3ccccc3)cc2o1:

{"bond": "C-C", "radicals_formed": "methyl radical ([CH3]) + [c]1cc2ccc(-c3ccccc3)cc2o1", "enthalpy_of_homolysis_kcal_per_mol": 113.4}
{"bond": "C-C", "radicals_formed": "Cc1cc2cc[c]cc2o1 + phenyl radical ([c]1ccccc1)", "enthalpy_of_homolysis_kcal_per_mol": 118.3}
{"bond": "C-H", "radicals_formed": "[CH2]c1cc2ccc(-c3ccccc3)cc2o1 + hydrogen atom ([H])", "enthalpy_of_homolysis_kcal_per_mol": 86.3}
{"bond": "C-H", "radicals_formed": "Cc1[c]c2ccc(-c3ccccc3)cc2o1 + hydrogen atom ([H])", "enthalpy_of_homolysis_kcal_per_mol": 120.1}
{"bond": "C-H", "radicals_formed": "Cc1cc2[c]cc(-c3ccccc3)cc2o1 + hydrogen atom ([H])", "enthalpy_of_homolysis_kcal_per_mol": 113.3}
{"bond": "C-H", "radicals_formed": "Cc1cc2c[c]c(-c3ccccc3)cc2o1 + hydrogen atom ([H])", "enthalpy_of_homolysis_kcal_per_mol": 112.9}
{"bond": "C-H", "radicals_formed": "Cc1cc2ccc(-c3[c]cccc3)cc2o1 + hydrogen atom ([H])", "enthalpy_of_homolysis_kcal_per_mol": 112.4}
{"bond": "C-H", "radicals_formed": "Cc1cc2ccc(-c3c[c]ccc3)cc2o1 + hydrogen atom ([H])", "enthalpy_of_homolysis_kcal_per_mol": 112.5}
{"bond": "C-H", "radicals_formed": "Cc1cc2ccc(-c3cc[c]cc3)cc2o1 + hydrogen atom ([H])", "enthalpy_of_homolysis_kcal_per_mol": 112.9}
{"bond": "C-H", "radicals_formed": "Cc1cc2ccc(-c3ccccc3)[c]c2o1 + hydrogen atom ([H])", "enthalpy_of_homolysis_kcal_per_mol": 114.9}

CC(=O)OOCF:

{"bond": "C-O", "radicals_formed": "acetyl radical (C[C]=O) + [O]OCF", "enthalpy_of_homolysis_kcal_per_mol": 81.2}
{"bond": "O-O", "radicals_formed": "CC([O])=O + [O]CF", "enthalpy_of_homolysis_kcal_per_mol": 32.5}
{"bond": "C-O", "radicals_formed": "CC(=O)O[O] + [CH2]F", "enthalpy_of_homolysis_kcal_per_mol": 82.2}
{"bond": "C-H", "radicals_formed": "[CH2]C(=O)OOCF + hydrogen atom ([H])", "enthalpy_of_homolysis_kcal_per_mol": 98.9}